# Calculated reaction energies (isolated molecules, 298.15 K, from a machine-learned potential, ±0.8 kcal/mol)

| reaction | ΔH (kcal/mol) | Gibbs energy of reaction (kcal/mol) | log10 K |
| --- | --- | --- | --- |
| COc1ccc(Cl)c(C(C)(C)C)c1 + Cl (hydrogen chloride) -> COc1cccc(C(C)(C)C)c1 + ClCl (chlorine) | 26.0 | 25.3 | -18.5 |
| COc1cccc(C(C)(C)CCl)c1 + Cl (hydrogen chloride) -> COc1cccc(C(C)(C)C)c1 + ClCl (chlorine) | 28.8 | 28.2 | -20.6 |
| COc1cc(C(C)(C)C)ccc1[N+](=O)[O-] + O (water) -> COc1cccc(C(C)(C)C)c1 + O[N+](=O)[O-] (nitric acid) | 25.5 | 24.3 | -17.8 |
| CC(C)(C)c1cccc(OCCl)c1 + Cl (hydrogen chloride) -> COc1cccc(C(C)(C)C)c1 + ClCl (chlorine) | 30.6 | 29.9 | -21.9 |